A distorted molecule: computed positions (Å) and forces (eV/Å, ±0.009); atoms in the order of the SMILES, hydrogens last

**Cc1ccc(CC(=O)S(C)(=O)=O)cc1**

Energy above the relaxed shape: 0.279 eV

26
positions, forces
C -3.365 -0.028 -2.645 0.965 -2.898 -3.614
C -2.339 -0.314 -1.636 0.272 0.419 1.057
C -1.557 -1.467 -1.601 -0.127 0.001 -0.163
C -0.649 -1.684 -0.572 0.026 0.010 0.017
C -0.505 -0.750 0.450 -0.027 0.018 -0.018
C 0.504 -0.973 1.552 0.018 0.013 0.023
C 1.857 -0.468 1.113 0.011 -0.022 -0.020
O 2.590 -0.989 0.319 -0.017 0.017 0.015
S 2.364 1.101 1.913 0.029 -0.023 0.053
C 3.823 1.542 1.032 0.018 -0.005 0.025
O 1.338 2.070 1.656 -0.017 0.021 -0.008
O 2.708 0.766 3.266 -0.010 0.006 -0.040
C -1.275 0.412 0.417 0.035 0.046 0.032
C -2.181 0.621 -0.613 0.276 -0.052 0.269
H -4.350 -0.339 -2.390 -0.821 0.026 0.549
H -3.350 0.951 -3.048 -0.061 1.094 0.052
H -3.125 -0.711 -3.598 -0.511 1.336 1.812
H -1.658 -2.203 -2.387 -0.015 0.000 -0.011
H -0.047 -2.584 -0.565 -0.024 0.028 -0.008
H 0.203 -0.463 2.466 0.000 -0.011 -0.015
H 0.618 -2.036 1.759 0.001 -0.007 0.002
H 4.171 2.460 1.503 -0.006 -0.013 -0.008
H 3.570 1.713 -0.009 -0.003 -0.001 -0.014
H 4.556 0.748 1.138 -0.013 0.016 -0.004
H -1.149 1.158 1.190 0.008 -0.001 0.014
H -2.771 1.528 -0.626 -0.008 -0.017 0.001